Vibrations, computed (gas phase, harmonic)

C1CSC[C@@H]2[C@@H](C1)CC[C@H]2OCc1nnn[nH]1, C11H18N4OS:

Frequencies (harmonic, cm-1): 16, 29, 38, 70, 102, 114, 154, 210, 214, 230, 254, 268, 285, 312, 335, 376, 445, 474, 483, 526, 587, 614, 668, 705, 710, 737, 753, 775, 800, 828, 861, 887, 893, 921, 952, 979, 994, 1003, 1011, 1046, 1050, 1060, 1068, 1071, 1077, 1103, 1109, 1124, 1141, 1144, 1156, 1170, 1213, 1224, 1246, 1252, 1257, 1272, 1289, 1300, 1307, 1323, 1327, 1341, 1345, 1349, 1355, 1381, 1393, 1395, 1405, 1423, 1468, 1477, 1483, 1485, 1489, 1494, 1502, 1519, 1608, 3006, 3013, 3018, 3019, 3026, 3035, 3041, 3047, 3049, 3058, 3060, 3060, 3078, 3089, 3104, 3104, 3108, 3675
Zero-point energy: 186.5 kcal/mol
Entropy at 298.15 K (vibrations below 60 cm^-1 counted as 60): 525.6 J/(mol K)
Rotational constants (GHz): 0.867, 0.189, 0.185

CN(c1noc(F)n1)c1ccnn1C#C[C@@H]1CC[C@H]2CCCC[C@H]21, C17H20FN5O:

Frequencies (harmonic, cm-1): 11, 22, 30, 42, 51, 63, 75, 94, 114, 116, 156, 167, 182, 219, 240, 252, 302, 322, 336, 356, 359, 388, 398, 416, 426, 455, 475, 486, 535, 566, 586, 600, 655, 684, 699, 703, 713, 738, 768, 775, 790, 802, 809, 834, 869, 896, 901, 914, 918, 927, 931, 936, 994, 1009, 1012, 1037, 1049, 1060, 1062, 1067, 1076, 1084, 1110, 1117, 1127, 1155, 1175, 1178, 1188, 1211, 1217, 1244, 1265, 1274, 1277, 1292, 1298, 1312, 1326, 1328, 1334, 1346, 1364, 1370, 1374, 1380, 1382, 1390, 1400, 1404, 1447, 1454, 1476, 1487, 1493, 1493, 1494, 1496, 1504, 1508, 1514, 1516, 1617, 1636, 1690, 2339, 3008, 3012, 3016, 3024, 3027, 3036, 3039, 3047, 3054, 3067, 3070, 3071, 3076, 3083, 3094, 3122, 3123, 3165, 3256, 3279
Zero-point energy: 226.2 kcal/mol
Entropy at 298.15 K (vibrations below 60 cm^-1 counted as 60): 635.2 J/(mol K)
Rotational constants (GHz): 0.348, 0.176, 0.145

CP(C)[C@@]12CCCC[C@@H]1N(C(F)(F)F)CC2, C11H19F3NP:

Frequencies (harmonic, cm-1): 22, 57, 64, 128, 130, 170, 190, 192, 206, 224, 244, 254, 275, 290, 300, 334, 363, 389, 424, 447, 468, 480, 546, 589, 616, 641, 675, 691, 724, 732, 784, 812, 826, 856, 872, 874, 898, 910, 917, 953, 964, 979, 997, 1029, 1038, 1064, 1091, 1115, 1119, 1137, 1157, 1167, 1194, 1208, 1251, 1264, 1286, 1298, 1310, 1320, 1325, 1338, 1349, 1366, 1377, 1381, 1382, 1393, 1406, 1414, 1466, 1469, 1479, 1483, 1488, 1490, 1495, 1497, 1507, 1536, 3014, 3023, 3028, 3029, 3031, 3036, 3037, 3052, 3062, 3067, 3081, 3090, 3105, 3112, 3117, 3118, 3120, 3126, 3128
Zero-point energy: 185.2 kcal/mol
Entropy at 298.15 K (vibrations below 60 cm^-1 counted as 60): 525.7 J/(mol K)
Rotational constants (GHz): 0.741, 0.361, 0.316